**Bond strengths (calculated, gas phase, 298.15 K, machine-learned potential, ±1.8 kJ/mol)**

N#CC(O)CCF:

bond: radicals formed; bond dissociation enthalpy (kJ/mol)
- C-F: [CH2]CC(O)C#N + [F] (fluorine atom); 472.3
- C-C: [C]#N + O[CH]CCF; 470.5
- O-H: N#CC([O])CCF + [H] (hydrogen atom); 453.3
- C-H: N#CC(O)[CH]CF + [H] (hydrogen atom); 427.1
- C-H: N#CC(O)C[CH]F + [H] (hydrogen atom); 420.4
- C-C: [CH2]C(O)C#N + [CH2]F; 394.0
- C-H: N#C[C](O)CCF + [H] (hydrogen atom); 360.7
- C-O: N#C[CH]CCF + [OH] (hydroxyl radical); 358.5
- C-C: N#C[CH]O + [CH2]CF; 332.9

CCCC=[N+]=[N-]:

- C-H: [CH2]CCC=[N+]=[N-] + [H] (hydrogen atom); 424.6
- C-H: C[CH]CC=[N+]=[N-] + [H] (hydrogen atom); 414.6
- C-H: CCC[C]=[N+]=[N-] + [H] (hydrogen atom); 399.7
- C-C: [CH3] (methyl radical) + [CH2]CC=[N+]=[N-]; 376.9
- C-C: [CH2]CC + [CH]=[N+]=[N-]; 359.7
- C-H: CC[CH]C=[N+]=[N-] + [H] (hydrogen atom); 308.7
- C-C: [CH2]C (ethyl radical) + [CH2]C=[N+]=[N-]; 295.7

COC(=O)CCCC=O:

- C-O: C[O] (methoxy radical) + O=[C]CCCC=O; 420.6
- C-H: COC(=O)C[CH]CC=O + [H] (hydrogen atom); 419.6
- C-H: [CH2]OC(=O)CCCC=O + [H] (hydrogen atom); 415.8
- C-C: CO[C]=O + [CH2]CCC=O; 396.1
- C-H: COC(=O)[CH]CCC=O + [H] (hydrogen atom); 394.6
- C-H: COC(=O)CC[CH]C=O + [H] (hydrogen atom); 380.9
- C-H: COC(=O)CCC[C]=O + [H] (hydrogen atom); 374.2
- C-O: [CH3] (methyl radical) + [O]C(=O)CCCC=O; 367.9
- C-C: [CH2]C(=O)OC + [CH2]CC=O; 362.5
- C-C: [CH2]CCC(=O)OC + [CH]=O (formyl radical); 354.8
- C-C: [CH2]CC(=O)OC + [CH2]C=O; 350.1